Tautomeric equilibria (calculated, isolated molecules, 298.15 K, machine-learned potential, ±2 kJ/mol):

tautomer A,tautomer B,ΔH (A to B) (kJ/mol),ΔG (A to B) (kJ/mol),B at equilibrium (%)
CC(C)(C)C(C)(C)C=[N+]([O-])O,CC(C)(C)C(C)(C)C[N+](=O)[O-],-50.7,-47.1,>99